Distorted molecules, computed positions (Å) and forces (eV/Å, ±0.009). Atoms in the order of the SMILES, hydrogens last

**CSC(=O)C[SiH3]**

Energy above the relaxed shape: 0.372 eV

C1: at (0.723, -2.240, -1.509); force (5.477, 1.188, 2.792)
S2: at (0.413, -1.661, 0.163); force (0.021, 0.015, 0.077)
C3: at (-0.545, -0.221, -0.223); force (0.005, -0.022, -0.008)
O4: at (-0.829, 0.085, -1.357); force (-0.004, -0.002, -0.016)
C5: at (-0.923, 0.591, 0.980); force (-0.003, 0.025, -0.002)
Si6: at (0.187, 2.108, 1.137); force (-0.016, -0.002, 0.012)
H7: at (1.274, -1.490, -2.068); force (0.092, 0.003, 0.056)
H8: at (-0.106, -2.423, -1.947); force (-5.668, -1.245, -2.937)
H9: at (1.311, -3.150, -1.420); force (0.070, 0.054, 0.031)
H10: at (-0.853, -0.001, 1.893); force (0.004, -0.009, 0.005)
H11: at (-1.951, 0.932, 0.853); force (0.007, -0.004, -0.006)
H12: at (-0.216, 2.859, 2.341); force (0.004, -0.002, -0.005)
H13: at (0.038, 2.958, -0.055); force (0.002, 0.001, -0.001)
H14: at (1.589, 1.675, 1.272); force (0.007, 0.001, 0.000)

**Nc1ccc([C@@H](O)[C@@H](O)CCCl)cc1**

Energy above the relaxed shape: 0.425 eV

N1: at (2.878, 3.199, 1.193); force (-0.691, -0.049, 0.412)
C2: at (1.875, 2.375, 0.615); force (1.126, 0.937, 0.791)
C3: at (0.532, 2.620, 0.899); force (0.191, -0.962, -1.020)
C4: at (-0.441, 1.858, 0.294); force (1.393, -1.233, -0.738)
C5: at (-0.069, 0.786, -0.574); force (-1.598, 1.588, 0.428)
C6: at (-1.176, -0.030, -1.185); force (-0.190, 0.048, 0.500)
O7: at (-0.772, -0.694, -2.356); force (0.430, 1.009, -1.705)
C8: at (-1.602, -1.148, -0.239); force (-1.404, -0.511, -2.706)
O9: at (-2.711, -1.853, -0.867); force (0.391, 0.192, -0.112)
C10: at (-0.546, -2.107, 0.083); force (1.594, -1.347, 1.644)
C11: at (-0.989, -3.226, 1.042); force (-0.828, 1.698, 0.179)
Cl12: at (-1.433, -2.529, 2.673); force (0.212, -0.132, -0.367)
C13: at (1.249, 0.600, -0.865); force (1.079, -0.791, -0.307)
C14: at (2.238, 1.384, -0.263); force (-0.357, -0.650, -0.456)
H15: at (2.566, 3.640, 2.075); force (0.669, -0.587, -0.885)
H16: at (3.796, 2.757, 1.231); force (-0.570, 0.339, 0.257)
H17: at (0.269, 3.409, 1.526); force (-0.370, 1.158, 0.999)
H18: at (-1.460, 2.042, 0.482); force (-1.082, 0.209, 0.212)
H19: at (-2.078, 0.597, -1.396); force (0.634, -0.342, 0.276)
H20: at (-0.565, 0.006, -3.027); force (-0.270, -1.144, 0.913)
H21: at (-2.020, -0.727, 0.608); force (-0.689, 0.854, 1.843)
H22: at (-2.450, -2.007, -1.790); force (-0.040, 0.112, 0.473)
H23: at (-0.141, -2.599, -0.789); force (-0.045, -0.055, -0.525)
H24: at (0.306, -1.615, 0.569); force (-0.144, 0.095, -0.133)
H25: at (-0.230, -3.933, 1.240); force (0.780, -0.661, 0.068)
H26: at (-1.899, -3.686, 0.719); force (-0.312, -0.354, -0.309)
H27: at (1.534, -0.224, -1.534); force (-0.095, 0.493, 0.279)
H28: at (3.273, 1.182, -0.480); force (0.187, 0.084, -0.015)

**O=C(O)[C@@H]1C[C@@H]1/C=C\Oc1ccccc1**

Energy above the relaxed shape: 2.558 eV

O1: at (-1.069, 1.977, 3.637); force (0.573, 1.537, 1.040)
C2: at (-1.975, 1.646, 2.913); force (1.831, 3.137, 1.495)
O3: at (-2.873, 2.532, 2.430); force (0.011, -0.859, -0.118)
C4: at (-1.960, 0.320, 2.573); force (-11.824, -0.757, -6.325)
C5: at (-1.639, -0.867, 3.188); force (2.410, -2.373, 3.060)
C6: at (-1.089, -0.532, 1.840); force (3.133, -0.616, -0.900)
C7: at (0.252, 0.056, 1.697); force (0.640, -0.680, -0.089)
C8: at (1.042, -0.167, 0.649); force (0.125, 0.099, 0.033)
O9: at (0.678, -1.033, -0.352); force (-0.019, -0.071, -0.002)
C10: at (1.089, -0.723, -1.623); force (-0.005, 0.023, 0.016)
C11: at (1.348, 0.580, -2.033); force (-0.002, -0.003, -0.018)
C12: at (1.733, 0.811, -3.352); force (0.000, 0.022, 0.015)
C13: at (1.849, -0.239, -4.251); force (0.003, -0.046, -0.021)
C14: at (1.575, -1.538, -3.827); force (0.006, 0.056, 0.003)
C15: at (1.197, -1.785, -2.516); force (-0.003, -0.020, -0.012)
H16: at (-2.614, 3.391, 2.785); force (0.090, -0.100, 0.053)
H17: at (-3.209, 0.144, 1.960); force (3.248, 0.606, 1.630)
H18: at (-1.035, -0.589, 4.039); force (0.668, -0.843, 0.221)
H19: at (-2.233, -1.761, 3.294); force (-0.449, 0.433, 0.006)
H20: at (-1.392, -1.171, 1.024); force (-0.377, 0.433, -0.056)
H21: at (0.628, 0.690, 2.487); force (-0.013, 0.000, -0.008)
H22: at (2.030, 0.265, 0.551); force (-0.044, 0.044, -0.036)
H23: at (1.229, 1.403, -1.343); force (0.003, -0.004, 0.002)
H24: at (1.933, 1.824, -3.672); force (0.000, -0.002, -0.001)
H25: at (2.146, -0.051, -5.273); force (-0.007, -0.005, 0.023)
H26: at (1.661, -2.362, -4.521); force (0.000, -0.022, -0.010)
H27: at (0.986, -2.785, -2.166); force (0.003, 0.009, -0.002)

**COC(=O)[C@@H]1C=CCC[C@H]1S(C)(=O)=O**

Energy above the relaxed shape: 1.941 eV

C1: at (-2.230, -0.065, -3.138); force (-5.206, 3.303, 0.411)
O2: at (-2.059, -0.407, -1.790); force (-0.562, -1.567, -0.164)
C3: at (-0.984, 0.073, -1.282); force (2.231, 2.623, 1.889)
O4: at (-0.315, 0.935, -1.826); force (0.153, -0.688, -0.045)
C5: at (-0.735, -0.328, 0.197); force (-0.862, 1.125, -1.956)
C6: at (-1.714, 0.354, 1.053); force (-3.479, 0.450, 0.155)
C7: at (-1.477, 0.890, 2.255); force (3.053, -1.971, -2.430)
C8: at (-0.091, 0.767, 2.814); force (-1.482, 3.336, 4.631)
C9: at (0.743, -0.202, 2.189); force (3.812, -0.203, -2.372)
C10: at (0.627, -0.062, 0.650); force (2.315, 0.589, 0.261)
S11: at (1.858, -1.126, -0.203); force (-3.750, -2.163, -3.870)
C12: at (2.732, -0.040, -1.232); force (3.061, 0.702, 0.873)
O13: at (1.067, -2.064, -1.163); force (2.346, 2.870, 3.134)
O14: at (2.779, -1.661, 0.718); force (0.949, -0.885, 1.402)
H15: at (-1.509, -0.358, -3.796); force (2.206, -0.932, -1.303)
H16: at (-2.413, 1.108, -3.227); force (0.650, -2.437, 0.125)
H17: at (-3.227, -0.528, -3.368); force (1.125, 0.331, -0.160)
H18: at (-0.935, -1.335, 0.152); force (-0.431, -2.668, 0.392)
H19: at (-2.813, 0.353, 0.685); force (1.992, 0.052, 0.463)
H20: at (-2.229, 1.318, 2.765); force (-2.308, 1.484, 1.823)
H21: at (-0.181, 0.491, 3.954); force (0.054, 0.488, -1.899)
H22: at (0.399, 1.819, 2.883); force (-0.649, -1.615, -0.360)
H23: at (1.832, -0.082, 2.525); force (-1.481, -0.203, -0.619)
H24: at (0.497, -1.199, 2.357); force (-0.672, -1.703, 0.879)
H25: at (0.924, 0.946, 0.335); force (-0.062, -0.052, 0.100)
H26: at (3.388, 0.694, -0.612); force (-1.530, -1.071, -0.841)
H27: at (2.072, 0.433, -1.902); force (-0.697, 0.677, -0.725)
H28: at (3.497, -0.650, -1.761); force (-0.777, 0.126, 0.207)

**CC(=O)CCO[SiH2]c1ccco1**

Energy above the relaxed shape: 0.242 eV

C1: at (1.556, -0.438, 4.035); force (-0.097, -0.300, 0.939)
C2: at (0.603, -0.075, 2.938); force (0.395, 0.466, -0.288)
O3: at (0.302, 1.075, 2.706); force (-0.061, 0.058, 0.124)
C4: at (0.051, -1.187, 2.089); force (0.449, -1.191, 0.683)
C5: at (-0.314, -0.736, 0.712); force (1.048, -0.613, -0.556)
O6: at (0.941, -0.454, 0.012); force (-1.314, -0.784, 0.965)
Si7: at (0.942, 0.784, -1.018); force (2.076, 0.573, -1.043)
C8: at (-0.237, 0.661, -2.414); force (-0.695, 0.296, 0.602)
C9: at (-1.273, 1.478, -2.781); force (0.341, 0.225, 0.011)
C10: at (-1.892, 0.906, -3.923); force (-0.408, -0.421, -0.137)
C11: at (-1.229, -0.266, -4.106); force (-0.458, -1.055, -1.259)
O12: at (-0.241, -0.442, -3.210); force (0.081, -0.158, -0.482)
H13: at (1.772, 0.432, 4.674); force (-0.185, -0.382, -0.310)
H14: at (1.131, -1.265, 4.645); force (0.225, 0.498, -0.281)
H15: at (2.495, -0.820, 3.631); force (-0.079, 0.044, -0.175)
H16: at (-0.796, -1.602, 2.649); force (-0.236, 0.164, -0.207)
H17: at (0.763, -2.048, 2.064); force (-0.330, 0.742, -0.198)
H18: at (-0.943, 0.133, 0.736); force (-0.277, 0.575, 0.106)
H19: at (-0.840, -1.526, 0.182); force (0.033, -0.050, -0.129)
H20: at (2.384, 0.758, -1.567); force (-1.026, 0.081, 0.365)
H21: at (0.672, 2.064, -0.373); force (-0.200, 0.238, 0.141)
H22: at (-1.541, 2.387, -2.290); force (-0.015, 0.328, 0.121)
H23: at (-2.757, 1.238, -4.501); force (0.517, -0.057, 0.348)
H24: at (-1.375, -1.081, -4.838); force (0.215, 0.722, 0.661)

**CP(C)(=O)CCCCCl**

Energy above the relaxed shape: 1.372 eV

C1: at (0.072, -1.831, -1.788); force (-0.955, -0.874, 2.399)
P2: at (1.082, -0.743, -0.716); force (0.577, 2.294, -4.257)
C3: at (2.537, -0.272, -1.880); force (-4.657, 1.135, 2.250)
O4: at (1.481, -1.306, 0.548); force (0.434, -0.974, 2.012)
C5: at (0.186, 0.876, -0.645); force (0.508, -3.117, 4.839)
C6: at (-1.015, 0.764, 0.308); force (-1.683, 0.115, 1.409)
C7: at (-0.668, 0.748, 1.862); force (1.607, 0.110, -2.564)
C8: at (-1.864, 0.535, 2.717); force (2.163, 1.892, 2.636)
Cl9: at (-2.973, 1.907, 2.654); force (-0.510, 0.318, -0.122)
H10: at (-0.246, -1.398, -2.706); force (0.016, 0.464, -0.741)
H11: at (0.630, -2.778, -1.949); force (-0.453, 0.594, 0.101)
H12: at (-0.882, -2.045, -1.169); force (1.461, 0.036, -1.007)
H13: at (3.078, -1.089, -1.958); force (2.687, -3.797, -0.941)
H14: at (2.160, 0.164, -2.750); force (-0.573, 0.180, -1.647)
H15: at (3.053, 0.461, -1.391); force (1.546, 1.853, 1.468)
H16: at (0.840, 1.627, -0.269); force (0.763, 0.518, 0.383)
H17: at (-0.119, 1.159, -1.533); force (-1.443, 1.184, -4.632)
H18: at (-1.699, 1.628, 0.117); force (0.493, -0.589, 0.171)
H19: at (-1.691, -0.148, 0.196); force (1.049, 0.867, -0.486)
H20: at (-0.050, 1.648, 2.072); force (-0.828, -0.276, 0.268)
H21: at (0.051, -0.076, 1.976); force (-0.378, -0.026, 0.255)
H22: at (-1.495, 0.505, 3.793); force (-0.694, -0.178, -1.257)
H23: at (-2.374, -0.334, 2.498); force (-1.130, -1.729, -0.538)